**Isomers (calculated, gas phase, 298.15 K)**

C4H4BrNO4 (±0.2 kcal/mol):

| isomer | ΔH relative to the lowest isomer listed (kcal/mol) |
| --- | --- |
| O=C(/C=C/Br)OC[N+](=O)[O-] | 0.0 |
| O=C(/C=C\Br)OC[N+](=O)[O-] | 2.6 |

C21H24N2O (±1 kcal/mol):

| isomer | ΔH relative to the lowest isomer listed (kcal/mol) |
| --- | --- |
| O=C(Nc1ccc2c(c1)CCCC2)N[C@@H]1CCCc2ccccc21 | 0.0 |
| CC(=O)[C@@]12CCCC[C@@H]1C[C@@H](/C=C/c1ccc3nnccc3c1)C2 | 54.4 |

C15H14F3N3O2S (±0.3 kcal/mol):

| isomer | ΔH relative to the lowest isomer listed (kcal/mol) |
| --- | --- |
| C=C(C)c1cccc(/C=N/O[C@@H](C)c2cnns2)c1OC(F)(F)F | 0.0 |
| C=C(C)c1cccc(/C=N\O[C@@H](C)c2cnns2)c1OC(F)(F)F | 2.9 |

C5H5FO2S2 (±0.5 kcal/mol):

| isomer | ΔH relative to the lowest isomer listed (kcal/mol) |
| --- | --- |
| CS(=O)(=O)c1cscc1F | 0.0 |
| CS(=O)(=O)c1ccc(F)s1 | 2.7 |

C4H8F2NOP (±0.4 kcal/mol):

| isomer | ΔH relative to the lowest isomer listed (kcal/mol) |
| --- | --- |
| CC(=O)N[P@@H]CC(F)F | 0.0 |
| CC(=O)NC[P@@H]C(F)F | 17.4 |

C12H16ClN3O4 (±0.9 kcal/mol):

| isomer | ΔH relative to the lowest isomer listed (kcal/mol) |
| --- | --- |
| C[C@@]1(C(=O)c2nc[nH]n2)CO[C@@H]2C[C@](O)(Cl)CCO[C@@H]21 | 0.0 |
| O=C(Oc1cn[nH]c1)[C@@H]1CC[C@@H]([N+](=O)[O-])CCC[C@H]1Cl | 51.9 |